**Isomers (computed, gas phase, 298.15 K)**

**C10H11NO3 (±0.2 kcal/mol)**

| isomer | relative enthalpy (kcal/mol) |
| --- | --- |
| O=C(/C=C/c1ccncc1)OCCO | 0.0 |
| O=C(/C=C\c1ccncc1)OCCO | 4.1 |

**C6H10N2O4 (±0.5 kcal/mol)**

| isomer | relative enthalpy (kcal/mol) |
| --- | --- |
| CN(CC(=O)O)C(=O)CC(N)=O | 0.0 |
| CN(C)[C@@H]1C[C@@H]([N+](=O)[O-])C(=O)O1 | 97.0 |
| CN(/C=C/CC(=O)O)C[N+](=O)[O-] | 98.1 |

**C11H16N2O (±0.6 kcal/mol)**

| isomer | relative enthalpy (kcal/mol) |
| --- | --- |
| Cc1ccc(NC(=O)NC(C)C)cc1 | 0.0 |
| Cc1ccc(CNC(=O)[C@@H](C)N)cc1 | 7.1 |
| CCNC(=O)[C@@H](N)Cc1ccccc1 | 7.1 |
| C[C@@H](N)C(=O)NCCc1ccccc1 | 7.5 |
| CC[C@@H](N)C(=O)NCc1ccccc1 | 9.2 |
| CCCNC(=O)[C@@H](N)c1ccccc1 | 10.3 |
| N[C@@H]1CN(Cc2ccccc2)CCO1 | 33.2 |
| NCN1CCO[C@@H](c2ccccc2)C1 | 37.7 |

**C17H18N2OS (±0.3 kcal/mol)**

| isomer | relative enthalpy (kcal/mol) |
| --- | --- |
| C=C[C@@H]1N[C@H]1/C=C/c1cocc1[C@H](S)Nc1ccccc1 | 0.0 |
| C=C[C@@H]1N[C@@H]1/C=C\c1cocc1[C@@H](S)Nc1ccccc1 | 0.8 |
| C=C[C@@H]1N[C@H]1/C=C\c1cocc1[C@@H](S)Nc1ccccc1 | 1.0 |
| C=C[C@@H]1N[C@H]1/C=C/c1cocc1[C@@H](S)Nc1ccccc1 | 1.3 |

**C3H3BrN2O3 (±0.19 kcal/mol)**

| isomer | relative enthalpy (kcal/mol) |
| --- | --- |
| O=C(CBr)/N=C\[N+](=O)[O-] | 0.0 |
| O=C(CBr)/N=C/[N+](=O)[O-] | 1.4 |

**C10H12N2O4S (±0.3 kcal/mol)**

| isomer | relative enthalpy (kcal/mol) |
| --- | --- |
| C/N=C(/CS(C)(=O)=O)c1ccc([N+](=O)[O-])cc1 | 0.0 |
| C/N=C(\CS(C)(=O)=O)c1ccc([N+](=O)[O-])cc1 | 1.2 |

**C15H28N2OS (±0.8 kcal/mol)**

| isomer | relative enthalpy (kcal/mol) |
| --- | --- |
| C[C@@H]1[C@@H]2SCCC[C@@H](O)C[C@@H]2C[C@@H]2CNC[C@@H](N)[C@H]21 | 0.0 |
| O[C@@H](C1CCCCCC1)N1CC[C@@H]2CSCN[C@H]2C1 | 8.9 |
| C1CC[C@@H](CN[C@H]2CCC[C@@H]3SCCOC[C@H]23)NC1 | 17.3 |

**C12H11NO3 (±0.7 kcal/mol)**

| isomer | relative enthalpy (kcal/mol) |
| --- | --- |
| CC(=O)O[C@@H](O)/C=C/c1ccc(C#N)cc1 | 0.0 |
| N#Cc1ccc([C@@H](O)/C=C\CC(=O)O)cc1 | 1.6 |
| N#Cc1ccc(/C=C/C(=O)OCCO)cc1 | 8.8 |
| COC(=O)[C@@H](O)/C=C/c1ccc(C#N)cc1 | 9.6 |
| CC(=O)O/C=C/[C@@H](O)c1ccc(C#N)cc1 | 9.8 |
| CC(=O)OCO/C=C\c1ccc(C#N)cc1 | 11.2 |
| N#CCCOC(=O)/C=C/Oc1ccccc1 | 16.2 |
| CO/C=C/C(=O)OCc1ccc(C#N)cc1 | 16.3 |
| CC(=O)/C=C/C=C/c1ccc([N+](=O)[O-])cc1 | 74.4 |
| O=[N+]([O-])c1ccc(/C=C/C=C/[C@@H]2CO2)cc1 | 104.4 |
| CC#C/C=C\[C@@H](O)c1ccc([N+](=O)[O-])cc1 | 105.7 |
| C#CCCO/C=C/c1ccc([N+](=O)[O-])cc1 | 116.4 |